Tautomers (calculated, gas phase, 298.15 K, ±0.3 to 0.7 kcal/mol):

tautomer A: tautomer B, ΔH (A to B) (kcal/mol), ΔG (A to B) (kcal/mol), B at equilibrium (%)
CC(=O)C1=CSCC1=S: CC(=O)c1cscc1S, -11.8, -11.6, >99
C=C(O)C1=CSCC1=S: CC(=O)c1cscc1S, -21.7, -22.0, >99
C=C(O)c1cscc1S: CC(=O)c1cscc1S, -13.7, -13.8, >99
C=CC1=CC=NC(=C(C)C)N1: C=Cc1ccnc(C(C)C)n1, -22.5, -21.1, >99
CN(C)CC(N)C=C(O)O: CN(C)CC(N)CC(=O)O, -21.3, -20.9, >99
CN(C)C(Cc1ccco1)=NO: CN(C)C(Cc1ccco1)N=O, 21.5, 20.8, <1
OC(F)=C1CC1: O=C(F)C1CC1, -37.4, -37.1, >99
CC(=O)C=NCC(=N)O: CC(=O)CN=CC(N)=O, -11.6, -11.8, >99
C=C(O)CN=CC(N)=O: CC(=O)CN=CC(N)=O, -10.9, -11.4, >99
CC(=O)CN=CC(=N)O: CC(=O)CN=CC(N)=O, -11.2, -11.7, >99
C=C(O)C=NC=C(N)O: CC(=O)CN=CC(N)=O, -20.8, -22.1, >99
C[Si](C)(C)C=CC(O)=CCc1ccccc1: C[Si](C)(C)C=CC(=O)CCc1ccccc1, -8.0, -8.5, >99
CCC=CC=C(O)CC(=O)O: CCCC=CC(=O)CC(=O)O, -5.6, -6.0, >99
CCCC=CC(O)=CC(=O)O: CCCC=CC(=O)CC(=O)O, 3.0, 1.9, 4
CCC=CCC(O)=CC(=O)O: CCCC=CC(=O)CC(=O)O, 0.8, -0.1, 56